## Bond strengths (calculated, gas phase, 298.15 K, ±0.5 kcal/mol)

### COC1CCCC1

| bond | radicals formed | bond dissociation enthalpy (kcal/mol) |
| --- | --- | --- |
| C-O | [CH3] + [O]C1CCCC1 | 81.8 |
| C-O | C[O] + [CH]1CCCC1 | 83.3 |
| C-H | [CH2]OC1CCCC1 + [H] | 95.6 |
| C-H | CO[C]1CCCC1 + [H] | 93.3 |
| C-H | COC1[CH]CCC1 + [H] | 97.0 |
| C-H | COC1C[CH]CC1 + [H] | 96.1 |

### COCC1CCC(B(O)O)C1

| bond | radicals formed | bond dissociation enthalpy (kcal/mol) |
| --- | --- | --- |
| C-O | [CH3] + [O]CC1CCC(B(O)O)C1 | 84.8 |
| C-O | C[O] + [CH2]C1CCC(B(O)O)C1 | 90.1 |
| C-C | [CH2]OC + OB(O)C1C[CH]CC1 | 87.4 |
| C-B | COCC1C[CH]CC1 + O[B]O | 101.6 |
| B-O | COCC1CCC([B]O)C1 + [OH] | 152.7 |
| C-H | [CH2]OCC1CCC(B(O)O)C1 + [H] | 97.3 |
| C-H | CO[CH]C1CCC(B(O)O)C1 + [H] | 99.0 |
| C-H | COC[C]1CCC(B(O)O)C1 + [H] | 100.0 |
| C-H | COCC1[CH]CC(B(O)O)C1 + [H] | 100.2 |
| C-H | COCC1C[CH]C(B(O)O)C1 + [H] | 98.0 |
| C-H | COCC1CC[C](B(O)O)C1 + [H] | 91.8 |
| O-H | COCC1CCC(B([O])O)C1 + [H] | 118.3 |
| C-H | COCC1[CH]C(B(O)O)CC1 + [H] | 95.4 |

### COCC1CCC(CN)C1

| bond | radicals formed | bond dissociation enthalpy (kcal/mol) |
| --- | --- | --- |
| C-O | [CH3] + NCC1CCC(C[O])C1 | 83.5 |
| C-O | C[O] + [CH2]C1CCC(CN)C1 | 85.9 |
| C-C | [CH2]OC + NCC1C[CH]CC1 | 83.4 |
| C-C | COCC1C[CH]CC1 + [CH2]N | 78.8 |
| C-N | [CH2]C1CCC(COC)C1 + [NH2] | 85.3 |
| C-H | [CH2]OCC1CCC(CN)C1 + [H] | 96.1 |
| C-H | CO[CH]C1CCC(CN)C1 + [H] | 95.3 |
| C-H | COC[C]1CCC(CN)C1 + [H] | 96.0 |
| C-H | COCC1[CH]CC(CN)C1 + [H] | 96.5 |
| C-H | COCC1C[CH]C(CN)C1 + [H] | 96.4 |
| C-H | COCC1CC[C](CN)C1 + [H] | 95.5 |
| C-H | COCC1CCC([CH]N)C1 + [H] | 92.1 |
| N-H | COCC1CCC(C[NH])C1 + [H] | 99.4 |
| C-H | COCC1[CH]C(CN)CC1 + [H] | 96.8 |

### COCC1CCC(Cc2ccccc2)C1

| bond | radicals formed | bond dissociation enthalpy (kcal/mol) |
| --- | --- | --- |
| C-O | [CH3] + [O]CC1CCC(Cc2ccccc2)C1 | 83.5 |
| C-O | C[O] + [CH2]C1CCC(Cc2ccccc2)C1 | 86.2 |
| C-C | [CH2]OC + [CH]1CCC(Cc2ccccc2)C1 | 83.5 |
| C-C | COCC1C[CH]CC1 + [CH2]c1ccccc1 | 74.7 |
| C-C | [CH2]C1CCC(COC)C1 + [c]1ccccc1 | 103.1 |
| C-H | [CH2]OCC1CCC(Cc2ccccc2)C1 + [H] | 96.0 |
| C-H | CO[CH]C1CCC(Cc2ccccc2)C1 + [H] | 95.3 |
| C-H | COC[C]1CCC(Cc2ccccc2)C1 + [H] | 95.9 |
| C-H | COCC1[CH]CC(Cc2ccccc2)C1 + [H] | 96.8 |
| C-H | COCC1C[CH]C(Cc2ccccc2)C1 + [H] | 96.7 |
| C-H | COCC1CC[C](Cc2ccccc2)C1 + [H] | 95.4 |
| C-H | COCC1CCC([CH]c2ccccc2)C1 + [H] | 88.2 |
| C-H | COCC1CCC(Cc2[c]cccc2)C1 + [H] | 112.4 |
| C-H | COCC1CCC(Cc2c[c]ccc2)C1 + [H] | 112.3 |
| C-H | COCC1CCC(Cc2cc[c]cc2)C1 + [H] | 112.8 |
| C-H | COCC1[CH]C(Cc2ccccc2)CC1 + [H] | 97.0 |